Conformers of O=C(c1ccsn1)N(c1nccnc1CO)C(F)(F)F, calculated (gas phase, atoms numbered as in the SMILES, hydrogens last, machine-learned potential, ±0.1 kcal/mol)

conformer	shape	ΔE (kcal/mol)
1	O1-C2-C3-C4 20°; O1-C2-N8-C9 -151°; C2-N8-C9-N10 59°; N13-C14-C15-O16 -2°; C14-C15-O16-H27 2°; hydrogen bond O16-H···N13 2.01 Å	0.00
2	O1-C2-C3-C4 31°; O1-C2-N8-C9 14°; C2-N8-C9-N10 98°; N13-C14-C15-O16 5°; C14-C15-O16-H27 -8°; hydrogen bond O16-H···N13 2.02 Å	3.65
3	O1-C2-C3-C4 -10°; O1-C2-N8-C9 172°; C2-N8-C9-N10 101°; N13-C14-C15-O16 -116°; C14-C15-O16-H27 -167°	3.98